Electron affinities of radicals, computed (gas phase, 298.15 K, ±2 kJ/mol)

| radical | anion | electron affinity (kJ/mol) |
| --- | --- | --- |
| [NH]N(C(N)=O)C1CCC1 | [NH-]N(C(N)=O)C1CCC1 | 89.1 |
| NC(=O)[CH]n1ccnc1 | NC(=O)[CH-]n1ccnc1 | 202.3 |
| NC(=O)[CH]n1ncnn1 | NC(=O)[CH-]n1ncnn1 | 232.5 |
| [NH]C(=O)N(N)C1CCC1 | [NH-]C(=O)N(N)C1CCC1 | 250.1 |
| [NH]C(=O)Cn1ccnc1 | [NH-]C(=O)Cn1ccnc1 | 335.5 |
| [NH]C(=O)Cn1ncnn1 | [NH-]C(=O)Cn1ncnn1 | 340.6 |